Relaxed molecules, computed positions (Å). Atoms in the order of the SMILES, hydrogens last

**N#CC[C@@H](F)c1ccc(N)cc1**

21
N#CC[C@@H](F)c1ccc(N)cc1
N -1.964 3.115 0.601
C -1.275 2.828 -0.282
C -0.437 2.432 -1.410
C -0.648 0.956 -1.758
F 0.074 0.740 -2.926
C -0.187 0.023 -0.683
C -1.095 -0.504 0.230
C -0.668 -1.326 1.264
C 0.684 -1.646 1.399
N 1.126 -2.428 2.463
C 1.595 -1.119 0.479
C 1.164 -0.292 -0.544
H -0.687 3.047 -2.273
H 0.610 2.595 -1.157
H -1.699 0.781 -1.989
H -2.147 -0.268 0.140
H -1.386 -1.722 1.970
H 0.427 -3.033 2.858
H 1.989 -2.915 2.297
H 2.646 -1.361 0.573
H 1.880 0.097 -1.255

Angles: N1–C2–C3 178°, C2–C3–C4 111°, C3–C4–F5 106°, C3–C4–C6 113°, F5–C4–C6 110°, C4–C6–C7 120°, C4–C6–C12 121°, C7–C6–C12 119°, C6–C7–C8 121°, C7–C8–C9 120°, C8–C9–N10 121°, C8–C9–C11 119°, N10–C9–C11 121°, C9–C11–C12 121°, C6–C12–C11 121°

**CS(=O)(=O)COC(=O)OCCC#N**

22
CS(=O)(=O)COC(=O)OCCC#N
C 2.461 0.770 1.236
S 1.944 1.062 -0.422
O 2.962 1.781 -1.124
O 0.594 1.546 -0.380
C 1.891 -0.585 -1.140
O 0.929 -1.349 -0.446
C -0.338 -1.159 -0.876
O -0.657 -0.748 -1.954
O -1.147 -1.522 0.113
C -2.508 -1.109 -0.069
C -2.633 0.381 0.214
C -2.208 0.701 1.577
N -1.866 0.925 2.658
H 3.468 0.362 1.232
H 1.750 0.101 1.713
H 2.445 1.743 1.722
H 2.859 -1.061 -1.015
H 1.643 -0.449 -2.191
H -2.829 -1.326 -1.085
H -3.076 -1.699 0.643
H -2.015 0.946 -0.484
H -3.668 0.690 0.081

Angles: C1–S2–O3 110°, C1–S2–O4 108°, C1–S2–C5 103°, O3–S2–O4 121°, O3–S2–C5 107°, O4–S2–C5 107°, S2–C5–O6 109°, C5–O6–C7 114°, O6–C7–O8 126°, O6–C7–O9 107°, O8–C7–O9 127°, C7–O9–C10 114°, O9–C10–C11 110°, C10–C11–C12 111°, C11–C12–N13 179°